Calculated bond strengths of COC(=O)C(N)C(=O)OCN (isolated molecules, 298.15 K, some bonds left out, ±2 kJ/mol)

| bond | radicals formed | bond dissociation enthalpy (kJ/mol) |
| --- | --- | --- |
| N-H | COC(=O)C(N)C(=O)OC[NH] + hydrogen atom ([H]) | 438.2 |
| N-H | COC(=O)C([NH])C(=O)OCN + hydrogen atom ([H]) | 432.9 |
| C-O | methoxy radical (C[O]) + NCOC(=O)C(N)[C]=O | 419.0 |
| C-H | [CH2]OC(=O)C(N)C(=O)OCN + hydrogen atom ([H]) | 417.7 |
| C-O | COC(=O)C(N)[C]=O + NC[O] | 416.0 |
| C-H | COC(=O)C(N)C(=O)O[CH]N + hydrogen atom ([H]) | 410.1 |
| C-N | [CH2]OC(=O)C(N)C(=O)OC + amino radical ([NH2]) | 384.7 |
| C-O | methyl radical ([CH3]) + NCOC(=O)C(N)C([O])=O | 375.8 |
| C-N | COC(=O)[CH]C(=O)OCN + amino radical ([NH2]) | 340.9 |
| C-H | COC(=O)[C](N)C(=O)OCN + hydrogen atom ([H]) | 312.8 |
| C-C | COC(=O)[CH]N + NCO[C]=O | 296.2 |
| C-C | CO[C]=O + N[CH]C(=O)OCN | 295.5 |